Distorted molecules: computed positions (bohr) and forces (hartree/bohr, ±0.00018); atoms in the order of the SMILES, hydrogens last

CC(=O)N/C=N/C(=O)Cc1ccco1:

Energy above the relaxed shape: 0.1721 hartree

C1: at (6.010, 5.723, 0.495); force (-0.0285, 0.0220, -0.0575)
C2: at (3.627, 4.846, 1.691); force (0.1510, -0.1951, -0.1204)
O3: at (2.241, 5.738, 2.907); force (-0.1759, 0.1594, 0.1514)
N4: at (3.289, 2.013, 1.528); force (-0.0202, 0.0547, 0.0355)
C5: at (1.201, 0.815, 2.661); force (0.1421, -0.0361, -0.1391)
N6: at (0.841, -1.396, 1.723); force (-0.0148, 0.0111, 0.0265)
C7: at (-1.118, -2.421, 3.009); force (-0.0157, -0.0721, 0.0897)
O8: at (-1.475, -2.213, 5.445); force (0.0046, -0.0007, -0.1018)
C9: at (-2.416, -4.568, 1.379); force (0.0008, -0.0128, 0.0765)
C10: at (-3.170, -3.533, -0.900); force (-0.0038, -0.0006, -0.1414)
C11: at (-2.536, -4.039, -3.456); force (0.0375, -0.0873, 0.0559)
C12: at (-3.489, -2.494, -5.210); force (-0.0487, 0.1011, 0.1279)
C13: at (-4.571, -0.583, -3.468); force (-0.0521, -0.0025, -0.0461)
O14: at (-4.710, -1.605, -1.090); force (-0.0043, 0.0673, 0.0131)
H15: at (7.573, 4.783, 1.307); force (0.0168, -0.0069, 0.0080)
H16: at (5.965, 7.774, 0.829); force (0.0119, -0.0072, -0.0058)
H17: at (5.926, 5.297, -1.706); force (0.0040, 0.0102, 0.0472)
H18: at (4.368, 1.191, 0.309); force (0.0164, -0.0341, -0.0246)
H19: at (0.117, 1.971, 3.522); force (-0.0790, 0.0690, 0.0756)
H20: at (-1.123, -6.260, 1.021); force (-0.0179, 0.0262, 0.0126)
H21: at (-4.163, -5.008, 2.461); force (0.0143, -0.0108, -0.0008)
H22: at (-1.673, -5.814, -3.810); force (0.0161, -0.0103, -0.0073)
H23: at (-3.566, -2.175, -7.036); force (0.0070, 0.0018, -0.0864)
H24: at (-6.002, 1.132, -3.840); force (0.0383, -0.0462, 0.0110)

C=C(C)C/C(=N\O)C(N)=O:

Energy above the relaxed shape: 0.0105 hartree

C1: at (-0.423, -3.109, 3.431); force (-0.0106, -0.0150, -0.0219)
C2: at (0.916, -1.392, 2.155); force (0.0177, 0.0012, 0.0290)
C3: at (2.187, 0.787, 3.507); force (0.0108, -0.0316, 0.0206)
C4: at (1.430, -1.619, -0.609); force (-0.0277, 0.0232, 0.0083)
C5: at (-0.106, 0.344, -1.908); force (-0.0128, -0.0051, -0.0118)
N6: at (0.550, 2.505, -2.733); force (0.0137, 0.0111, 0.0061)
O7: at (3.080, 3.067, -2.111); force (-0.0093, -0.0302, 0.0097)
C8: at (-2.789, -0.345, -2.502); force (-0.0332, -0.0043, -0.0089)
N9: at (-4.351, 1.573, -3.290); force (0.0412, 0.0164, 0.0088)
O10: at (-3.577, -2.512, -2.284); force (0.0116, 0.0091, 0.0015)
H11: at (-1.323, -4.658, 2.339); force (0.0066, 0.0106, 0.0122)
H12: at (-0.743, -3.036, 5.445); force (0.0007, 0.0028, -0.0004)
H13: at (1.558, 2.507, 2.792); force (-0.0112, 0.0330, -0.0132)
H14: at (4.249, 0.746, 3.248); force (-0.0057, -0.0016, -0.0008)
H15: at (1.805, 0.747, 5.566); force (0.0007, -0.0014, -0.0126)
H16: at (3.307, -1.274, -1.110); force (0.0335, 0.0011, -0.0018)
H17: at (0.778, -3.375, -1.269); force (-0.0058, -0.0239, -0.0093)
H18: at (3.331, 4.648, -2.849); force (0.0027, 0.0268, -0.0135)
H19: at (-3.539, 3.290, -3.668); force (-0.0089, -0.0151, 0.0028)
H20: at (-6.054, 1.185, -3.932); force (-0.0142, -0.0071, -0.0050)